Enthalpies of isomers, computed (isolated molecules, 298.15 K, ±0.9 kJ/mol)

**C11H8ClNO**

| isomer | enthalpy above the lowest of these (kJ/mol) |
| --- | --- |
| N#Cc1ccc(/C=C/C(=O)CCl)cc1 | 0.0 |
| N#Cc1ccc(/C=C\C(=O)CCl)cc1 | 20.8 |

**C7H14N2O2**

| isomer | enthalpy above the lowest of these (kJ/mol) |
| --- | --- |
| COC/C=N/C(=O)CN(C)C | 0.0 |
| COC/C=N\C(=O)CN(C)C | 2.3 |